Calculated enthalpies of homolysis (isolated molecules, 298.15 K, from a machine-learned potential, ±2 kJ/mol)

O=CCC=CCCl:

bond	radicals formed	enthalpy of homolysis (kJ/mol)
C-C	formyl radical ([CH]=O) + [CH2]C=CCCl	285
C-Cl	[CH2]C=CCC=O + chlorine atom ([Cl])	292
C-H	O=C[CH]C=CCCl + hydrogen atom ([H])	340
C-H	O=CCC=C[CH]Cl + hydrogen atom ([H])	353
C-H	O=[C]CC=CCCl + hydrogen atom ([H])	374
C-C	[CH2]C=O + [CH]=CCCl	395
C-C	[CH]=CCC=O + [CH2]Cl	417
C-H	O=CCC=[C]CCl + hydrogen atom ([H])	458
C-H	O=CC[C]=CCCl + hydrogen atom ([H])	459

O=CCC=CCl:

bond	radicals formed	enthalpy of homolysis (kJ/mol)
C-C	formyl radical ([CH]=O) + [CH2]C=CCl	283
C-H	O=C[CH]C=CCl + hydrogen atom ([H])	334
C-H	O=[C]CC=CCl + hydrogen atom ([H])	376
C-C	[CH2]C=O + [CH]=CCl	399
C-Cl	[CH]=CCC=O + chlorine atom ([Cl])	402
C-H	O=CCC=[C]Cl + hydrogen atom ([H])	460
C-H	O=CC[C]=CCl + hydrogen atom ([H])	461

O=CCC=CF:

bond	radicals formed	enthalpy of homolysis (kJ/mol)
C-C	formyl radical ([CH]=O) + [CH2]C=CF	287
C-H	O=C[CH]C=CF + hydrogen atom ([H])	334
C-H	O=[C]CC=CF + hydrogen atom ([H])	375
C-C	[CH2]C=O + [CH]=CF	407
C-H	O=CC[C]=CF + hydrogen atom ([H])	470
C-H	O=CCC=[C]F + hydrogen atom ([H])	476
C-F	[CH]=CCC=O + fluorine atom ([F])	521

O=CCC=COC(F)(F)F:

bond	radicals formed	enthalpy of homolysis (kJ/mol)
C-C	formyl radical ([CH]=O) + [CH2]C=COC(F)(F)F	285
C-O	[O]C=CCC=O + F[C](F)F	327
C-H	O=C[CH]C=COC(F)(F)F + hydrogen atom ([H])	334
C-H	O=[C]CC=COC(F)(F)F + hydrogen atom ([H])	376
C-C	[CH2]C=O + [CH]=COC(F)(F)F	408
C-O	[CH]=CCC=O + [O]C(F)(F)F	461
C-H	O=CC[C]=COC(F)(F)F + hydrogen atom ([H])	470
C-H	O=CCC=[C]OC(F)(F)F + hydrogen atom ([H])	474
C-F	O=CCC=CO[C](F)F + fluorine atom ([F])	538

O=CCC=COc1ccccc1:

bond	radicals formed	enthalpy of homolysis (kJ/mol)
C-C	formyl radical ([CH]=O) + [CH2]C=COc1ccccc1	284
C-O	[O]C=CCC=O + phenyl radical ([c]1ccccc1)	322
C-H	O=C[CH]C=COc1ccccc1 + hydrogen atom ([H])	327
C-O	[CH]=CCC=O + phenoxy radical ([O]c1ccccc1)	337
C-H	O=[C]CC=COc1ccccc1 + hydrogen atom ([H])	375
C-C	[CH2]C=O + [CH]=COc1ccccc1	406
C-H	O=CCC=[C]Oc1ccccc1 + hydrogen atom ([H])	458
C-H	O=CC[C]=COc1ccccc1 + hydrogen atom ([H])	471
C-H	O=CCC=COc1c[c]ccc1 + hydrogen atom ([H])	472
C-H	O=CCC=COc1[c]cccc1 + hydrogen atom ([H])	474
C-H	O=CCC=COc1cc[c]cc1 + hydrogen atom ([H])	476

O=CCC=C[SiH3]:

bond	radicals formed	enthalpy of homolysis (kJ/mol)
C-C	formyl radical ([CH]=O) + [CH2]C=C[SiH3]	283
C-H	O=C[CH]C=C[SiH3] + hydrogen atom ([H])	335
C-H	O=[C]CC=C[SiH3] + hydrogen atom ([H])	372
Si-H	O=CCC=C[SiH2] + hydrogen atom ([H])	378
C-C	[CH2]C=O + [CH]=C[SiH3]	379
C-Si	[CH]=CCC=O + [SiH3]	407
C-H	O=CCC=[C][SiH3] + hydrogen atom ([H])	433
C-H	O=CC[C]=C[SiH3] + hydrogen atom ([H])	446

O=CCC=Cc1ccc(Cl)cc1:

bond	radicals formed	enthalpy of homolysis (kJ/mol)
C-C	formyl radical ([CH]=O) + [CH2]C=Cc1ccc(Cl)cc1	267
C-H	O=C[CH]C=Cc1ccc(Cl)cc1 + hydrogen atom ([H])	317
C-H	O=[C]CC=Cc1ccc(Cl)cc1 + hydrogen atom ([H])	373
C-C	[CH2]C=O + [CH]=Cc1ccc(Cl)cc1	392
C-Cl	O=CCC=Cc1cc[c]cc1 + chlorine atom ([Cl])	407
C-H	O=CCC=[C]c1ccc(Cl)cc1 + hydrogen atom ([H])	436
C-H	O=CC[C]=Cc1ccc(Cl)cc1 + hydrogen atom ([H])	456
C-H	O=CCC=Cc1[c]cc(Cl)cc1 + hydrogen atom ([H])	471
C-H	O=CCC=Cc1c[c]c(Cl)cc1 + hydrogen atom ([H])	479
C-C	[CH]=CCC=O + Clc1cc[c]cc1	491

O=CCC=Cc1ccc([N+](=O)[O-])cc1:

bond	radicals formed	enthalpy of homolysis (kJ/mol)
C-C	formyl radical ([CH]=O) + [CH2]C=Cc1ccc([N+](=O)[O-])cc1	265
C-N	O=CCC=Cc1cc[c]cc1 + O=[N+][O-]	310
C-H	O=C[CH]C=Cc1ccc([N+](=O)[O-])cc1 + hydrogen atom ([H])	319
C-H	O=[C]CC=Cc1ccc([N+](=O)[O-])cc1 + hydrogen atom ([H])	374
C-C	[CH2]C=O + [CH]=Cc1ccc([N+](=O)[O-])cc1	392
C-H	O=CCC=[C]c1ccc([N+](=O)[O-])cc1 + hydrogen atom ([H])	431
C-H	O=CC[C]=Cc1ccc([N+](=O)[O-])cc1 + hydrogen atom ([H])	456
C-H	O=CCC=Cc1[c]cc([N+](=O)[O-])cc1 + hydrogen atom ([H])	474
C-H	O=CCC=Cc1c[c]c([N+](=O)[O-])cc1 + hydrogen atom ([H])	483
C-C	[CH]=CCC=O + O=[N+]([O-])c1cc[c]cc1	492